## Bond dissociation enthalpy by substituent, calculated (isolated molecules, 298.15 K, ±0.5 kcal/mol)

substituent,molecule,product,bond dissociation enthalpy (kcal/mol)
4-pyridyl,C[Si](C)(C)COCc1ccncc1,C[Si](C)(C)CO[CH]c1ccncc1 + [H],82.8
4-aminophenyl,C[Si](C)(C)COCc1ccc(N)cc1,C[Si](C)(C)CO[CH]c1ccc(N)cc1 + [H],83.9
chloromethyl,C[Si](C)(C)COCCCl,C[Si](C)(C)CO[CH]CCl + [H],92.3
cyclobutyl,C[Si](C)(C)COCC1CCC1,C[Si](C)(C)CO[CH]C1CCC1 + [H],93.9
H,COC[Si](C)(C)C,[CH2]OC[Si](C)(C)C + [H],96.1
acetoxy,CC(=O)OCOC[Si](C)(C)C,CC(=O)O[CH]OC[Si](C)(C)C + [H],98.4

substituent,molecule,product,bond dissociation enthalpy (kcal/mol)
vinyl,C=CC(O)CC(C)=O,C=C[C](O)CC(C)=O + [H],80.4
4-nitrophenyl,CC(=O)CC(O)c1ccc([N+](=O)[O-])cc1,CC(=O)C[C](O)c1ccc([N+](=O)[O-])cc1 + [H],81.0
isopropenyl,C=C(C)C(O)CC(C)=O,C=C(C)[C](O)CC(C)=O + [H],81.1
4-cyanophenyl,CC(=O)CC(O)c1ccc(C#N)cc1,CC(=O)C[C](O)c1ccc(C#N)cc1 + [H],81.7
2-furyl,CC(=O)CC(O)c1ccco1,CC(=O)C[C](O)c1ccco1 + [H],81.9
4-(trifluoromethyl)phenyl,CC(=O)CC(O)c1ccc(C(F)(F)F)cc1,CC(=O)C[C](O)c1ccc(C(F)(F)F)cc1 + [H],82.5
2-thienyl,CC(=O)CC(O)c1cccs1,CC(=O)C[C](O)c1cccs1 + [H],82.6
4-chlorophenyl,CC(=O)CC(O)c1ccc(Cl)cc1,CC(=O)C[C](O)c1ccc(Cl)cc1 + [H],83.0
phenyl,CC(=O)CC(O)c1ccccc1,CC(=O)C[C](O)c1ccccc1 + [H],83.3
4-methylphenyl,CC(=O)CC(O)c1ccc(C)cc1,CC(=O)C[C](O)c1ccc(C)cc1 + [H],83.4
ethynyl,C#CC(O)CC(C)=O,C#C[C](O)CC(C)=O + [H],83.4
4-fluorophenyl,CC(=O)CC(O)c1ccc(F)cc1,CC(=O)C[C](O)c1ccc(F)cc1 + [H],83.7
4-methoxyphenyl,COc1ccc(C(O)CC(C)=O)cc1,COc1ccc([C](O)CC(C)=O)cc1 + [H],83.7
methoxycarbonyl,COC(=O)C(O)CC(C)=O,COC(=O)[C](O)CC(C)=O + [H],84.2
carbamoyl,CC(=O)CC(O)C(N)=O,CC(=O)C[C](O)C(N)=O + [H],84.8
carboxy,CC(=O)CC(O)C(=O)O,CC(=O)C[C](O)C(=O)O + [H],85.0
methylthio,CSC(O)CC(C)=O,CS[C](O)CC(C)=O + [H],90.6
acetamido,CC(=O)CC(O)NC(C)=O,CC(=O)C[C](O)NC(C)=O + [H],91.3
mercapto,CC(=O)CC(O)S,CC(=O)C[C](O)S + [H],91.9
cyclopropyl,CC(=O)CC(O)C1CC1,CC(=O)C[C](O)C1CC1 + [H],92.0
dimethylamino,CC(=O)CC(O)N(C)C,CC(=O)C[C](O)N(C)C + [H],92.6
cyclobutyl,CC(=O)CC(O)C1CCC1,CC(=O)C[C](O)C1CCC1 + [H],92.9
benzyl,CC(=O)CC(O)Cc1ccccc1,CC(=O)C[C](O)Cc1ccccc1 + [H],93.5
allyl,C=CCC(O)CC(C)=O,C=CC[C](O)CC(C)=O + [H],93.6
carboxymethyl,CC(=O)CC(O)CC(=O)O,CC(=O)C[C](O)CC(=O)O + [H],93.6
difluoromethyl,CC(=O)CC(O)C(F)F,CC(=O)C[C](O)C(F)F + [H],93.6
tert-butyl,CC(=O)CC(O)C(C)(C)C,CC(=O)C[C](O)C(C)(C)C + [H],93.7
ethyl,CCC(O)CC(C)=O,CC[C](O)CC(C)=O + [H],93.8
isopropyl,CC(=O)CC(O)C(C)C,CC(=O)C[C](O)C(C)C + [H],93.8
amino,CC(=O)CC(N)O,CC(=O)C[C](N)O + [H],93.9
aminomethyl,CC(=O)CC(O)CN,CC(=O)C[C](O)CN + [H],94.0
hydroxy,CC(=O)CC(O)O,CC(=O)C[C](O)O + [H],94.0
2-hydroxyethyl,CC(=O)CC(O)CCO,CC(=O)C[C](O)CCO + [H],94.1
methylsulfonyl,CC(=O)CC(O)S(C)(=O)=O,CC(=O)C[C](O)S(C)(=O)=O + [H],94.1
methoxymethyl,COCC(O)CC(C)=O,COC[C](O)CC(C)=O + [H],94.2
cyanomethyl,CC(=O)CC(O)CC#N,CC(=O)C[C](O)CC#N + [H],94.2
trifluoromethyl,CC(=O)CC(O)C(F)(F)F,CC(=O)C[C](O)C(F)(F)F + [H],94.3
propargyl,C#CCC(O)CC(C)=O,C#CC[C](O)CC(C)=O + [H],94.4
methoxy,COC(O)CC(C)=O,CO[C](O)CC(C)=O + [H],96.6
trifluoromethoxy,CC(=O)CC(O)OC(F)(F)F,CC(=O)C[C](O)OC(F)(F)F + [H],99.6

substituent,molecule,product,bond dissociation enthalpy (kcal/mol)
vinyl,C=CCC(C)OC(=O)CBr,[CH2]C=C + C[CH]OC(=O)CBr,75.2
isopropenyl,C=C(C)CC(C)OC(=O)CBr,[CH2]C(=C)C + C[CH]OC(=O)CBr,76.6
carboxy,CC(CC(=O)O)OC(=O)CBr,C[CH]OC(=O)CBr + [CH2]C(=O)O,85.7
phenoxy,CC(COc1ccccc1)OC(=O)CBr,C[CH]OC(=O)CBr + [CH2]Oc1ccccc1,87.1
aminomethyl,CC(CCN)OC(=O)CBr,C[CH]OC(=O)CBr + [CH2]CN,89.8
H,CC(C)OC(=O)CBr,[CH3] + C[CH]OC(=O)CBr,90.2
2-hydroxyethyl,CC(CCCO)OC(=O)CBr,C[CH]OC(=O)CBr + [CH2]CCO,90.7
2-oxopropyl,CC(=O)CCC(C)OC(=O)CBr,[CH2]CC(C)=O + C[CH]OC(=O)CBr,91.2
benzyl,CC(CCc1ccccc1)OC(=O)CBr,C[CH]OC(=O)CBr + [CH2]Cc1ccccc1,91.8